Distorted molecules, computed positions (Å) and forces (meV/Å, ±9). Atoms in the order of the SMILES, hydrogens last

NC[C@H]1CC[C@H](CCO)CC1:

Energy above the relaxed shape: 10165 meV

atom x y z Fx Fy Fz
N1 1.828 3.234 -0.132 -233 -13349 5214
C2 0.487 3.316 -0.176 -7382 -1145 1617
C3 -0.320 1.830 -0.107 3002 1 -3779
C4 0.294 1.039 -1.530 -4122 -3100 10280
C5 -0.553 -0.260 -1.378 3063 -3628 -4212
C6 -0.190 -1.160 -0.151 3196 -656 -5145
C7 -0.892 -2.445 -0.397 -669 -2940 2675
C8 -0.623 -3.442 0.898 2124 -1186 -5074
O9 0.976 -3.648 0.968 -3884 1734 -2152
C10 -0.602 -0.337 0.929 -6265 -13676 5095
C11 -0.115 0.795 1.020 10568 20192 3233
H12 2.168 2.945 0.944 -1153 550 -3675
H13 2.143 4.008 -0.170 5618 12772 -1214
H14 -0.069 3.904 0.699 1216 -513 -1501
H15 0.174 3.782 -1.152 71 -517 970
H16 -1.406 1.928 -0.222 171 503 -390
H17 -0.091 1.452 -2.249 -3601 4951 -7735
H18 1.302 1.024 -1.565 3085 -736 323
H19 -1.650 -0.446 -1.602 875 1778 647
H20 -0.172 -0.841 -2.384 -659 519 2114
H21 1.030 -1.422 -0.207 -3153 997 510
H22 -0.580 -2.981 -1.344 -103 699 1230
H23 -2.021 -2.383 -0.416 1034 359 -96
H24 -0.905 -3.101 1.829 -671 1049 1695
H25 -1.187 -4.408 0.631 1302 1062 642
H26 0.948 -4.203 1.693 692 -1892 2336
H27 -1.747 -0.192 0.829 1174 -722 524
H28 -0.291 -0.950 2.005 -1444 1320 -2456
H29 -0.277 1.563 1.922 -700 -2356 -948
H30 1.262 1.089 1.223 -3154 -2071 -731

C#C/C=C\[C@@H]1C[C@H]1Br:

Energy above the relaxed shape: 159 meV

atom x y z Fx Fy Fz
C1 0.070 -1.974 -1.890 -228 -342 -178
C2 0.646 -0.988 -1.527 558 892 362
C3 1.393 0.175 -1.163 222 41 94
C4 1.156 0.972 -0.099 549 1159 -427
C5 0.097 0.935 0.895 -1745 -1835 -228
C6 -0.463 -0.421 1.403 -100 1181 582
C7 -1.311 0.396 0.544 -77 896 -512
Br8 -2.850 1.353 1.262 564 -376 -138
H9 -0.454 -2.819 -2.222 -279 -478 -149
H10 2.236 0.394 -1.824 -293 52 326
H11 1.777 1.875 0.034 -18 -721 -336
H12 0.020 1.722 1.603 353 470 422
H13 -0.059 -1.300 0.982 378 -753 -284
H14 -0.720 -0.430 2.443 43 -188 308
H15 -1.509 0.103 -0.478 74 1 159